## Electron affinities of radicals, computed (isolated molecules, 298.15 K, machine-learned potential, ±0.4 kcal/mol)

radical,anion,electron affinity (kcal/mol)
COC(=O)[C](C)Cl,COC(=O)[C-](C)Cl,38.9